Electron affinities of radicals (computed, gas phase, 298.15 K, ±0.02 eV)

radical: anion | electron affinity (eV)
- C=C([CH]C#N)COC=CCl: C=C([CH-]C#N)COC=CCl | 2.082
- [O]C1CCCC(Br)C1: [O-]C1CCCC(Br)C1 | 2.380
- FC(F)C(Cl)C[S]: FC(F)C(Cl)C[S-] | 2.782